Proton affinity by substituent (calculated, gas phase, 298.15 K, ±0.5 kcal/mol):

substituent	molecule	product	proton affinity (kcal/mol)
nitro	O=C(NC[N+](=O)[O-])OCS	O=[N+]([O-])CNC(=[OH+])OCS	195.2
cyano	N#CCNC(=O)OCS	N#CCNC(=[OH+])OCS	196.6
fluoro	O=C(NCF)OCS	[OH+]=C(NCF)OCS	198.1
chloro	O=C(NCCl)OCS	[OH+]=C(NCCl)OCS	199.0
bromo	O=C(NCBr)OCS	[OH+]=C(NCBr)OCS	199.1
trifluoromethyl	O=C(NCC(F)(F)F)OCS	[OH+]=C(NCC(F)(F)F)OCS	199.1
carboxy	O=C(O)CNC(=O)OCS	O=C(O)CNC(=[OH+])OCS	201.1
methylthio	CSCNC(=O)OCS	CSCNC(=[OH+])OCS	204.0
ethynyl	C#CCNC(=O)OCS	C#CCNC(=[OH+])OCS	204.3
formyl	O=CCNC(=O)OCS	O=CCNC(=[OH+])OCS	206.0
H	CNC(=O)OCS	CNC(=[OH+])OCS	206.1
methoxy	COCNC(=O)OCS	COCNC(=[OH+])OCS	207.5
isopropyl	CC(C)CNC(=O)OCS	CC(C)CNC(=[OH+])OCS	208.5
vinyl	C=CCNC(=O)OCS	C=CCNC(=[OH+])OCS	208.6
tert-butyl	CC(C)(C)CNC(=O)OCS	CC(C)(C)CNC(=[OH+])OCS	209.0
phenyl	O=C(NCc1ccccc1)OCS	[OH+]=C(NCc1ccccc1)OCS	211.0
methoxycarbonyl	COC(=O)CNC(=O)OCS	COC(=O)CNC(=[OH+])OCS	211.8
hydroxymethyl	O=C(NCCO)OCS	OCCNC(=[OH+])OCS	213.7
acetamido	CC(=O)NCNC(=O)OCS	CC(=O)NCNC(=[OH+])OCS	215.4
carbamoyl	NC(=O)CNC(=O)OCS	NC(=O)CNC(=[OH+])OCS	216.9